# Heats of reaction (computed, gas phase, 298.15 K, ±0.03 eV)

reaction,ΔH (eV),Gibbs energy of reaction (eV)
O=C(CO)CC(O)C(F)F ⇌ O=C(CO)CC=C(F)F + water (O),0.748,0.239
O=C(CO)CC(O)C(F)F + hydroxylamine (NO) ⇌ OCC(CC(O)C(F)F)=NO + water (O),-0.382,-0.295
C=NC(=O)CC(C)(C)C + chlorine (ClCl) ⇌ C=NC(=O)CC(C)(C)CCl + hydrogen chloride (Cl),-1.314,-1.277
C=NC(=O)CC(C)(C)C + chlorine (ClCl) ⇌ C=NC(=O)C(Cl)C(C)(C)C + hydrogen chloride (Cl),-1.200,-1.173